Calculated geometry (gas phase, Å, at the energy minimum)

18
C8H8O2
H -0.71 1.84 -1.71
C 1.78 -0.49 0.21
H -3.31 0.45 0.27
H 4.54 -2.63 -0.96
H -2.12 -0.88 0.29
H -1.64 2.05 -0.21
C 2.83 -1.32 -0.25
O -2.04 0.38 -1.36
C 0.28 0.76 1.28
H -0.27 1.29 2.04
C -2.77 -0.28 -0.35
H -3.48 -0.92 -0.85
O 0.88 -0.04 -0.71
C -1.12 1.32 -0.84
C 1.46 -0.03 1.45
C -0.03 0.72 -0.04
H 2.00 -0.23 2.36
C 3.74 -2.02 -0.62

Structure: C#Cc1ccc(COC)o1

22
C12H8O2
C 1.30 1.87 1.27
H 1.24 3.66 -4.35
C -2.19 -2.77 0.91
H -2.79 -0.90 1.82
H -3.09 -3.29 1.19
C 0.18 1.31 0.75
O 0.01 1.63 -0.55
C 1.88 2.61 0.19
C 0.13 -1.40 0.18
H 1.03 -0.86 -0.10
C -0.04 -2.73 -0.17
O -0.78 0.56 1.31
C 1.07 2.44 -0.89
C -0.88 -0.76 0.89
C 1.13 2.91 -2.22
C 1.19 3.31 -3.35
H 1.65 1.76 2.28
H -1.32 -4.46 -0.09
C -2.03 -1.43 1.26
H 2.78 3.20 0.21
C -1.19 -3.42 0.19
H 0.74 -3.24 -0.73

Structure: C#Cc1ccc(Oc2ccccc2)o1

16
C7H6O2S
H -1.34 2.12 -0.83
H 3.47 0.82 -1.37
H 2.41 1.46 -0.09
H -1.82 -3.68 2.89
H -2.76 0.68 1.05
C -0.06 0.37 -0.75
C -1.85 0.40 0.55
S 1.20 0.65 -1.96
C -1.18 -0.78 0.72
C -1.12 1.14 -0.43
C -1.63 -2.85 2.26
C -1.42 -1.90 1.55
O 0.99 2.04 -2.41
C 2.57 0.65 -0.79
H 2.61 -0.31 -0.30
O -0.07 -0.81 -0.08

Structure: C#Cc1ccc([S@](C)=O)o1